Electron affinities of radicals (computed, isolated molecules, 298.15 K, from a machine-learned potential, ±2 kJ/mol)

radical: anion | electron affinity (kJ/mol)
[O]CCC=NCC1CC1: [O-]CCC=NCC1CC1 | 210.2